Enthalpies of homolysis (calculated, gas phase, 298.15 K, ±2 kJ/mol)

**COc1cnc(N)nc1**

bond: radicals formed; enthalpy of homolysis (kJ/mol)
C-O: [CH3] (methyl radical) + Nc1ncc([O])cn1; 249
C-H: [CH2]Oc1cnc(N)nc1 + [H] (hydrogen atom); 408
N-H: COc1cnc([NH])nc1 + [H] (hydrogen atom); 416
C-O: C[O] (methoxy radical) + Nc1nc[c]cn1; 422
C-H: COc1[c]nc(N)nc1 + [H] (hydrogen atom); 440
C-N: COc1cn[c]nc1 + [NH2] (amino radical); 460

**NC(=O)CNC(=O)CC(=O)O**

C-C: N[C]=O + [CH2]NC(=O)CC(=O)O; 348
C-C: NC(=O)CN[C]=O + [CH2]C(=O)O; 357
C-H: NC(=O)[CH]NC(=O)CC(=O)O + [H] (hydrogen atom); 363
C-C: [CH2]C(=O)NCC(N)=O + O=[C]O; 374
C-H: NC(=O)CNC(=O)[CH]C(=O)O + [H] (hydrogen atom); 389
C-N: [CH2]C(N)=O + [NH]C(=O)CC(=O)O; 405
C-N: [NH]CC(N)=O + O=[C]CC(=O)O; 417
C-N: [NH2] (amino radical) + O=[C]CNC(=O)CC(=O)O; 424
N-H: NC(=O)C[N]C(=O)CC(=O)O + [H] (hydrogen atom); 461
C-O: NC(=O)CNC(=O)C[C]=O + [OH] (hydroxyl radical); 463
O-H: NC(=O)CNC(=O)CC([O])=O + [H] (hydrogen atom); 470
N-H: [NH]C(=O)CNC(=O)CC(=O)O + [H] (hydrogen atom); 478

**Nc1ncnc(Nc2cc[nH]c2)n1**

N-H: Nc1ncnc(NC2=C[N]C=C2)n1 + [H] (hydrogen atom); 372
N-H: Nc1ncnc([N]c2cc[nH]c2)n1 + [H] (hydrogen atom); 386
C-N: Nc1n[c]ncn1 + [NH]c1cc[nH]c1; 399
C-H: Nc1n[c]nc(Nc2cc[nH]c2)n1 + [H] (hydrogen atom); 448
N-H: [NH]c1ncnc(Nc2cc[nH]c2)n1 + [H] (hydrogen atom); 454
C-N: [NH]c1ncnc(N)n1 + [c]1cc[nH]c1; 469
C-N: [NH2] (amino radical) + [c]1ncnc(Nc2cc[nH]c2)n1; 471
C-H: Nc1ncnc(Nc2[c]c[nH]c2)n1 + [H] (hydrogen atom); 502
C-H: Nc1ncnc(Nc2c[c][nH]c2)n1 + [H] (hydrogen atom); 502
C-H: Nc1ncnc(Nc2[c][nH]cc2)n1 + [H] (hydrogen atom); 504